## Computed electron affinities of radicals (gas phase, 298.15 K, from a machine-learned potential, ±0.5 kcal/mol)

{"radical": "[NH]C(=O)c1nc(O)cs1", "anion": "[NH-]C(=O)c1nc(O)cs1", "electron_affinity_kcal_per_mol": 78.0}
{"radical": "NC(=O)c1nc([O])cs1", "anion": "NC(=O)c1nc([O-])cs1", "electron_affinity_kcal_per_mol": 60.2}
{"radical": "[NH]CCOc1cccc(C=O)c1", "anion": "[NH-]CCOc1cccc(C=O)c1", "electron_affinity_kcal_per_mol": 31.9}
{"radical": "[O]C(=O)CC(=O)C(=O)CF", "anion": "O=C([O-])CC(=O)C(=O)CF", "electron_affinity_kcal_per_mol": 101.0}
{"radical": "O=C(O)[CH]C(=O)C(=O)CF", "anion": "O=C(O)[CH-]C(=O)C(=O)CF", "electron_affinity_kcal_per_mol": 78.8}